Isomers, calculated (gas phase, 298.15 K)

C10H10F2 (±0.9 kJ/mol):

| isomer | ΔH relative to the lowest isomer listed (kJ/mol) |
| --- | --- |
| FC[C@H]1C[C@H]1c1ccc(F)cc1 | 1 |
| FC[C@H]1C[C@@H]1c1ccc(F)cc1 | 0 |

C8H10O3 (±2 kJ/mol):

| isomer | ΔH relative to the lowest isomer listed (kJ/mol) |
| --- | --- |
| CC#CCO/C=C\OC(C)=O | 70 |
| CC#C/C=C\OCC(=O)OC | 56 |
| C#CC/C=C\OCOC(C)=O | 53 |
| C#CC/C=C/OCCC(=O)O | 31 |
| CC#CCO/C=C/CC(=O)O | 23 |
| OC/C=C/OCc1ccco1 | 11 |
| C=CO[C@H](C=O)/C=C/C(C)=O | 10 |
| CC#C/C=C/OCCC(=O)O | 0 |